## Tautomers, calculated (gas phase, 298.15 K, ±1.2 to 4 kJ/mol)

tautomer A                             tautomer B                             ΔH (A to B) (kJ/mol)  ΔG (A to B) (kJ/mol)
C=C(O)C(C)=NO                          CC(=O)C(C)=NO                          -39                   -42
C=C(O)C(C)N=O                          CC(=O)C(C)=NO                          -134                  -137
CC(=O)C(C)N=O                          CC(=O)C(C)=NO                          -88                   -86
C=C(C)C=NOC(=C)O                       C=C(C)C=NOC(C)=O                       -92                   -93
C=C(O)NCC=CC                           CC=CCNC(C)=O                           -101                  -105
CC=CCN=C(C)O                           CC=CCNC(C)=O                           -54                   -57
COC1(F)Cc2nnsc2C(NCC2CCc3[nH]cnc32)C1  COC1(F)Cc2nnsc2C(NCC2CCc3nc[nH]c32)C1  -1                    0
NCC(O)=CS                              NCC(=O)CS                              -26                   -30
NC=C(O)CS                              NCC(=O)CS                              -23                   -26
NCC(O)C=S                              NCC(=O)CS                              -53                   -58
N=CC(O)CS                              NCC(=O)CS                              -24                   -30
CSC=NOC(O)=CCF                         CSC=NOC(=O)CCF                         -89                   -91
C=C(O)OCC=NCC(F)(F)F                   CC(=O)OCC=NCC(F)(F)F                   -112                  -115